**Geometry, computed (gas phase, Å, at the energy minimum)**

**C[Si](C)(C)[C@H]1C[C@H](B(O)O)[C@H](C=O)C[C@H]1C#N, C11H20BNO3Si**

Rotational constants (GHz): 0.655, 0.301, 0.244

37
C[Si](C)(C)[C@H]1C[C@H](B(O)O)[C@H](C=O)C[C@H]1C#N
C 0.07 1.79 1.65
H 1.03 -1.65 -0.17
N 0.67 2.17 2.56
H -2.79 -2.29 -1.69
H 3.00 0.43 -3.13
C 3.13 1.06 0.06
C 0.14 0.32 -0.35
H 2.91 1.61 0.97
H -0.51 0.04 -1.19
O -2.38 -1.71 -1.04
H 0.44 2.87 -2.31
H 1.09 -0.69 1.29
H -0.47 -2.44 1.68
H 3.40 0.04 0.34
H -0.98 2.15 -0.10
H -2.59 0.36 0.14
C 0.45 -0.96 0.45
O -3.30 -2.42 1.94
H 1.30 0.05 -3.36
C 2.11 0.05 -2.63
H -3.57 -0.68 2.91
C -0.81 -1.67 0.98
H 2.16 3.26 -2.19
O -1.44 -3.75 -0.44
C 1.31 2.83 -1.65
H 4.00 1.52 -0.41
H 2.30 -0.99 -2.36
H 1.11 3.47 -0.78
B -1.60 -2.42 -0.17
C -1.66 -0.68 1.78
C -0.70 1.28 0.51
Si 1.69 1.08 -1.13
C -1.98 0.60 1.01
C -2.94 -1.31 2.25
H -0.95 -4.22 0.24
H -1.11 -0.38 2.69
H -2.55 1.29 1.64

**C[Si](C)(C)[C@H]1C[C@H](B(O)O)[C@@H](C=O)C[C@H]1C#N, C11H20BNO3Si**

Rotational constants (GHz): 0.606, 0.302, 0.257

37
C[Si](C)(C)[C@H]1C[C@H](B(O)O)[C@@H](C=O)C[C@H]1C#N
H -3.21 -1.18 -0.05
O 2.11 1.66 2.71
H -1.98 1.01 -0.14
C -0.45 -0.04 -1.25
C -1.14 -2.95 -1.88
H 1.43 2.60 -0.17
H -0.93 2.05 -1.04
C -0.94 1.15 -0.42
C 1.91 0.53 -0.47
C 0.54 -2.44 0.60
C 2.35 1.80 1.54
C 1.58 -0.83 -2.48
H -2.24 -0.93 1.40
N 2.04 -1.70 -3.08
H 0.43 2.40 3.22
B -0.73 2.60 1.69
H 0.75 -1.82 1.47
C -2.38 -1.58 0.54
H 1.46 -2.59 0.04
O -0.33 2.92 2.95
H 3.39 1.99 1.22
H 0.22 -3.42 0.97
H -1.42 -3.93 -1.48
H -2.07 3.99 1.75
O -1.75 3.32 1.14
Si -0.82 -1.75 -0.49
C -0.09 1.42 0.83
H -1.96 -2.61 -2.51
H 1.00 1.15 -2.31
H 2.92 0.79 -0.83
H -2.69 -2.56 0.91
H 2.00 -0.37 0.13
C 1.36 1.67 0.41
H -0.09 0.53 1.46
H -0.26 -3.08 -2.51
H -1.04 -0.06 -2.17
C 1.01 0.25 -1.67

**C[Si](C)(C)[C@H]1C[C@H](B(O)O)[C@@H](C=O)C[C@@H]1C#N, C11H20BNO3Si**

Rotational constants (GHz): 0.609, 0.293, 0.241

37
C[Si](C)(C)[C@H]1C[C@H](B(O)O)[C@@H](C=O)C[C@@H]1C#N
C 0.19 0.35 -1.11
H 0.60 -0.76 0.66
H 0.46 -0.41 -1.85
H 0.24 -3.48 -0.37
B 2.80 0.51 -1.00
C -0.28 -0.32 0.18
C 1.27 1.97 0.50
H -0.32 2.79 1.75
H 1.73 1.37 1.30
H -2.50 -0.77 -2.19
H 3.70 -1.19 -1.20
H -3.39 -0.24 -0.76
C -0.58 -3.11 -0.99
C -2.20 -2.34 1.49
H 1.72 3.94 1.42
H -3.62 -1.87 -1.39
Si -1.49 -1.73 -0.13
H -0.64 0.92 -1.54
C -0.20 2.15 0.87
H -0.72 2.64 0.04
H -1.42 -2.69 2.16
H -1.92 0.87 1.00
H -1.25 -3.95 -1.19
C -2.87 -1.09 -1.22
C -0.84 0.77 1.13
C 1.41 1.27 -0.87
C 2.01 3.28 0.58
H 1.40 2.06 -1.63
C -0.61 0.39 2.53
O 3.99 1.17 -0.97
H 3.86 2.12 -0.87
H -0.16 -2.78 -1.94
N -0.38 0.10 3.62
H -2.89 -3.17 1.31
O 2.80 -0.85 -1.14
H -2.76 -1.56 2.01
O 2.87 3.64 -0.19

**C[Si](C)(C)[C@H]1C[C@@H](B(O)O)[C@H](C=O)C[C@H]1C#N, C11H20BNO3Si**

Rotational constants (GHz): 0.659, 0.271, 0.237

37
C[Si](C)(C)[C@H]1C[C@@H](B(O)O)[C@H](C=O)C[C@H]1C#N
H -2.15 0.89 -1.33
H -1.19 -1.57 2.57
H 1.95 1.29 3.20
H 1.54 0.66 0.05
H 1.60 -0.01 4.32
H 0.07 -2.54 3.33
H -0.92 -1.11 -0.29
H 0.70 0.47 -2.34
C 0.02 -0.67 -0.65
C -0.60 2.21 -0.64
H 0.70 -1.50 -0.83
H 0.17 2.15 1.37
N -2.58 0.73 1.78
H -0.29 -2.75 1.62
O -1.11 1.68 -4.05
H 3.04 -2.13 2.53
C -0.26 0.07 -1.97
C -1.58 1.06 1.30
C -0.32 1.46 0.67
H -2.08 2.94 -2.83
C -1.18 1.26 -1.70
H 0.76 -1.27 -4.05
H 3.50 -0.79 1.48
H -1.28 3.04 -0.46
Si 1.07 -0.71 2.01
B -0.88 -0.91 -3.04
O -0.15 -1.58 -3.98
H 0.34 2.62 -1.00
C -0.21 -2.01 2.41
C -1.48 2.02 -2.96
H -2.49 -1.81 -3.61
C 1.24 0.50 3.43
H 0.28 0.95 3.68
C 0.60 0.24 0.44
C 2.72 -1.53 1.67
O -2.20 -1.19 -2.94
H 2.67 -2.19 0.81

**SC/C=C\Cc1ccccc1, C10H12S**

Rotational constants (GHz): 1.635, 0.553, 0.449

23
SC/C=C\Cc1ccccc1
H 1.32 -0.25 -1.51
H 2.30 -1.95 1.73
H 4.01 -0.39 0.80
H 0.41 1.71 -0.43
H 2.82 0.35 -0.26
C 0.55 -0.91 -1.12
H -1.58 3.01 0.24
C -3.06 0.03 -0.37
H 0.48 -2.54 0.36
H 1.34 1.15 1.87
C -2.93 1.36 -0.01
H -2.04 -1.74 -1.03
C -0.56 1.24 -0.41
C 2.09 -1.34 0.86
H 0.30 -1.62 -1.91
C 1.05 -1.67 0.08
S 2.66 1.08 2.03
C 2.95 -0.14 0.70
C -1.68 1.97 -0.03
C -0.68 -0.11 -0.77
C -1.94 -0.70 -0.75
H -4.03 -0.45 -0.35
H -3.80 1.93 0.29

**C#C[C@H]1[C@H](CN)CCC[C@H]1S(N)(=O)=O, C9H16N2O2S**

Rotational constants (GHz): 0.859, 0.475, 0.455

30
C#C[C@H]1[C@H](CN)CCC[C@H]1S(N)(=O)=O
C -0.13 -1.60 -1.08
H -1.10 2.67 -1.35
C -0.64 0.01 0.77
H 1.26 2.08 -1.92
C 2.29 1.00 0.33
H 2.90 1.73 -0.21
C -0.55 -2.31 -1.95
H 2.04 -0.24 -1.37
H -0.09 2.63 0.08
C -0.52 2.01 -0.71
C 0.44 -0.72 -0.05
C 0.58 1.33 -1.52
N 3.19 0.14 1.09
O -2.43 -0.30 2.63
H -1.98 0.42 -0.85
O -0.78 -2.12 2.24
N -2.71 -1.73 0.66
C 1.38 0.32 -0.69
C -1.45 0.98 -0.07
H -2.40 -2.62 0.28
H 3.72 -0.45 0.48
S -1.65 -1.10 1.74
H -0.93 -2.94 -2.72
H 1.70 1.58 1.05
H 1.01 -1.36 0.63
H 2.68 -0.46 1.73
H -3.64 -1.76 1.06
H -2.21 1.46 0.55
H -0.14 0.56 1.57
H 0.13 0.81 -2.37